Electron affinities of radicals, calculated (isolated molecules, 298.15 K, from a machine-learned potential, ±2 kJ/mol)

radical: anion; electron affinity (kJ/mol)
CC[N]Nc1nnns1: CC[N-]Nc1nnns1; 154
CCN[N]c1nnns1: CCN[N-]c1nnns1; 216
CC[N]c1c(C(F)F)cnn1C(N)=O: CC[N-]c1c(C(F)F)cnn1C(N)=O; 239
CCNc1c(C(F)F)cnn1C([NH])=O: CCNc1c(C(F)F)cnn1C([NH-])=O; 356